Bonds broken and formed, calculated (gas phase, 298.15 K, bond dissociation enthalpies in kcal/mol, from a machine-learned potential, ±0.5 kcal/mol)

COOC(=O)C[Si](C)(C)C + [H][H] → COO + C[Si](C)(C)CC=O; broken O-C in COOC(=O)C[Si](C)(C)C 77.8, H-H in [H][H] 104.1; formed O-H in COO 85.4, C-H in C[Si](C)(C)CC=O 88.4; ΔH 181.9 - 173.8 = 8.1 kcal/mol

COC1CCCCC1C=O + [H][H] → C + O=CC1CCCCC1O; broken C-O in COC1CCCCC1C=O 83.5, H-H in [H][H] 104.1; formed C-H in C 104.7, O-H in O=CC1CCCCC1O 107.9; ΔH 187.6 - 212.6 = -25.0 kcal/mol